## Calculated reaction enthalpies from bond strengths (gas phase, 298.15 K, bond dissociation enthalpies in kJ/mol, machine-learned potential, ±2 kJ/mol)

CC(=O)CC=CC[SiH3] + bromine (BrBr) -> CC(=O)CC=CBr + [SiH3]CBr: ΔH -15.2 kJ/mol
  broken: C-C in CC(=O)CC=CC[SiH3] 414.9, Br-Br in bromine (BrBr) 192.5
  formed: C-Br in CC(=O)CC=CBr 340.6, C-Br in [SiH3]CBr 282.0

COCC=CC[SiH3] + ammonia (N) -> NC[SiH3] + C=CCOC: ΔH 65.1 kJ/mol
  broken: C-C in COCC=CC[SiH3] 416.1, N-H in ammonia (N) 448.6
  formed: C-N in NC[SiH3] 334.1, C-H in C=CCOC 465.5

FC(F)(F)OC=CC[SiH3] + hydrogen chloride (Cl) -> [SiH3]CC=CCl + OC(F)(F)F: ΔH -10.0 kJ/mol
  broken: C-O in FC(F)(F)OC=CC[SiH3] 462.4, Cl-H in hydrogen chloride (Cl) 431.1
  formed: C-Cl in [SiH3]CC=CCl 403.4, O-H in OC(F)(F)F 500.1

Fc1ccc(C=CC[SiH3])cc1 + chloromethane (CCl) -> methane (C) + Fc1ccc(C=CC[SiH3])cc1Cl: ΔH -11.4 kJ/mol
  broken: H-C in Fc1ccc(C=CC[SiH3])cc1 481.0, C-Cl in chloromethane (CCl) 349.7
  formed: H-C in methane (C) 438.0, C-Cl in Fc1ccc(C=CC[SiH3])cc1Cl 404.1